## Calculated conformers of CN(C)[C@@H](N)C(=O)NCCC#N (isolated molecules, atoms numbered as in the SMILES, hydrogens last, ±0.1 kcal/mol)

conformer: shape | ΔE (kcal/mol)
1: C1-N2-C4-N5 71°; N2-C4-N5-H20 -103°; N2-C4-C6-O7 -149°; C4-C6-N8-C9 176°; C6-N8-C9-C10 -74°; hydrogen bond N5-H···O7 2.15 Å | 0.00
2: C1-N2-C4-N5 50°; N2-C4-N5-H20 -173°; N2-C4-C6-O7 151°; C4-C6-N8-C9 -179°; C6-N8-C9-C10 -71° | 1.68
3: C1-N2-C4-N5 172°; N2-C4-N5-H20 -173°; N2-C4-C6-O7 153°; C4-C6-N8-C9 -165°; C6-N8-C9-C10 66° | 1.78
4: C1-N2-C4-N5 -70°; N2-C4-N5-H20 -44°; N2-C4-C6-O7 75°; C4-C6-N8-C9 176°; C6-N8-C9-C10 -74° | 2.71